Molecules relaxed and distorted, calculated positions (Å). Atoms in the order of the SMILES, hydrogens last

O=CC1=C[C@H]1CC(=O)O:

0.156 eV higher:
Positions:
O1 -1.043 3.123 1.227
C2 -1.546 2.046 1.473
C3 -0.928 0.759 1.188
C4 -1.030 -0.537 1.244
C5 0.268 0.030 0.632
C6 0.573 -0.013 -0.811
C7 1.183 -1.304 -1.212
O8 1.408 -2.262 -0.527
O9 1.412 -1.330 -2.542
H10 -2.612 2.002 1.894
H11 -1.578 -1.432 1.400
H12 1.122 -0.026 1.319
H13 -0.353 0.179 -1.428
H14 1.262 0.792 -1.091
H15 1.814 -2.193 -2.765

Relaxed:
Positions:
O1 -1.036 3.127 1.209
C2 -1.564 2.066 1.455
C3 -0.938 0.778 1.186
C4 -1.021 -0.522 1.205
C5 0.262 0.047 0.668
C6 0.561 0.007 -0.809
C7 1.169 -1.304 -1.233
O8 1.397 -2.241 -0.514
O9 1.438 -1.318 -2.555
H10 -2.570 2.015 1.900
H11 -1.565 -1.422 1.423
H12 1.142 -0.013 1.302
H13 -0.347 0.160 -1.395
H14 1.250 0.802 -1.096
H15 1.825 -2.182 -2.743

CN(C)[C@H]1C[C@@H]1CCl:

Relaxed:
Positions:
C1 0.574 -0.670 1.842
N2 0.055 0.470 1.102
C3 -1.056 1.083 1.811
C4 -0.343 0.075 -0.213
C5 -0.324 1.114 -1.293
C6 0.710 0.012 -1.269
C7 0.639 -1.055 -2.308
Cl8 1.324 -2.598 -1.693
H9 0.931 -0.339 2.815
H10 1.402 -1.113 1.293
H11 -0.191 -1.445 1.996
H12 -1.891 0.382 1.961
H13 -0.719 1.427 2.788
H14 -1.421 1.938 1.246
H15 -1.128 -0.682 -0.276
H16 -1.091 1.074 -2.053
H17 0.010 2.100 -1.012
H18 1.703 0.299 -0.951
H19 1.206 -0.804 -3.198
H20 -0.390 -1.267 -2.586

3.769 eV higher:
Positions:
C1 0.570 -0.685 1.886
N2 0.031 0.395 1.037
C3 -0.922 1.167 1.808
C4 -0.293 0.031 -0.335
C5 -0.313 1.160 -1.291
C6 0.760 -0.064 -1.277
C7 0.644 -1.035 -2.258
Cl8 1.206 -2.682 -1.786
H9 0.933 -0.419 2.704
H10 1.444 -1.087 1.239
H11 -0.264 -1.537 2.038
H12 -1.963 0.333 1.882
H13 -0.803 1.344 2.735
H14 -1.510 1.901 1.079
H15 -1.176 -0.634 -0.184
H16 -1.061 0.966 -2.107
H17 -0.054 2.032 -0.929
H18 1.812 0.054 -0.983
H19 1.225 -0.860 -3.304
H20 -0.353 -1.227 -2.593

Cc1cccc(/C=C\Cl)c1:

0.239 eV higher:
Positions:
C1 -1.941 0.390 1.968
C2 -0.997 0.620 0.777
C3 -0.989 1.793 0.020
C4 -0.093 1.946 -1.032
C5 0.796 0.927 -1.341
C6 0.791 -0.269 -0.615
C7 1.757 -1.296 -1.013
C8 1.809 -2.611 -0.781
Cl9 0.670 -3.547 0.112
C10 -0.110 -0.401 0.448
H11 -2.890 0.939 1.744
H12 -1.510 0.955 2.833
H13 -2.096 -0.574 2.186
H14 -1.682 2.588 0.260
H15 -0.088 2.860 -1.608
H16 1.496 1.050 -2.157
H17 2.568 -0.937 -1.637
H18 2.610 -3.213 -1.179
H19 -0.116 -1.304 1.037

Relaxed:
Positions:
C1 -1.927 0.474 1.948
C2 -0.997 0.620 0.777
C3 -0.989 1.793 0.020
C4 -0.093 1.946 -1.032
C5 0.796 0.927 -1.341
C6 0.791 -0.269 -0.615
C7 1.757 -1.296 -1.013
C8 1.809 -2.611 -0.781
Cl9 0.670 -3.547 0.112
C10 -0.110 -0.401 0.448
H11 -2.890 0.939 1.744
H12 -1.510 0.955 2.833
H13 -2.096 -0.574 2.186
H14 -1.682 2.588 0.260
H15 -0.088 2.860 -1.608
H16 1.496 1.050 -2.157
H17 2.568 -0.937 -1.637
H18 2.610 -3.213 -1.179
H19 -0.116 -1.304 1.037